Conformers, computed (isolated molecules, atoms numbered as in the SMILES, hydrogens last, ±0.1 kcal/mol):

NC(=O)C[SiH2]B(O)O:

conformer  shape                                                                                                                           energy above the lowest (kcal/mol)
1          H9-N1-C2-O3 0°; N1-C2-C4-Si5 -115°; C2-C4-Si5-B6 -62°; C4-Si5-B6-O7 -157°; Si5-B6-O7-H15 -179°; hydrogen bond O8-H···O3 1.77 Å  0.00
2          H9-N1-C2-O3 178°; N1-C2-C4-Si5 -118°; C2-C4-Si5-B6 -67°; C4-Si5-B6-O7 -151°; Si5-B6-O7-H15 1°; hydrogen bond O8-H···O3 1.79 Å   2.65
3          H9-N1-C2-O3 3°; N1-C2-C4-Si5 127°; C2-C4-Si5-B6 57°; C4-Si5-B6-O7 59°; Si5-B6-O7-H15 -175°                                      9.83
4          H9-N1-C2-O3 -167°; N1-C2-C4-Si5 -90°; C2-C4-Si5-B6 178°; C4-Si5-B6-O7 163°; Si5-B6-O7-H15 179°                                  11.22

NC(=O)C[SiH2]CC(=O)O:

conformer  shape                                                                                                                          energy above the lowest (kcal/mol)
1          H10-N1-C2-O3 -173°; N1-C2-C4-Si5 -88°; C2-C4-Si5-C6 61°; C4-Si5-C6-C7 57°; Si5-C6-C7-O8 -79°; hydrogen bond N1-H···O8 2.06 Å   0.00
2          H10-N1-C2-O3 0°; N1-C2-C4-Si5 110°; C2-C4-Si5-C6 55°; C4-Si5-C6-C7 57°; Si5-C6-C7-O8 97°; hydrogen bond O9-H···O3 1.75 Å       0.40
3          H10-N1-C2-O3 5°; N1-C2-C4-Si5 92°; C2-C4-Si5-C6 -103°; C4-Si5-C6-C7 60°; Si5-C6-C7-O8 -77°; hydrogen bond N1-H···O8 2.08 Å     2.19
4          H10-N1-C2-O3 -1°; N1-C2-C4-Si5 -122°; C2-C4-Si5-C6 -64°; C4-Si5-C6-C7 108°; Si5-C6-C7-O8 101°; hydrogen bond O9-H···O3 1.78 Å  3.32
5          H10-N1-C2-O3 -15°; N1-C2-C4-Si5 -102°; C2-C4-Si5-C6 -40°; C4-Si5-C6-C7 66°; Si5-C6-C7-O8 24°                                   4.09

NC(=O)[SiH2]CCCl:

conformer  shape                                                                        energy above the lowest (kcal/mol)
1          H8-N1-C2-O3 170°; N1-C2-Si4-C5 140°; C2-Si4-C5-C6 -40°; Si4-C5-C6-Cl7 -55°   0.00
2          H8-N1-C2-O3 179°; N1-C2-Si4-C5 132°; C2-Si4-C5-C6 62°; Si4-C5-C6-Cl7 178°    0.62
3          H8-N1-C2-O3 177°; N1-C2-Si4-C5 139°; C2-Si4-C5-C6 153°; Si4-C5-C6-Cl7 57°    1.09
4          H8-N1-C2-O3 178°; N1-C2-Si4-C5 132°; C2-Si4-C5-C6 171°; Si4-C5-C6-Cl7 -179°  1.65